Bonds broken and formed (computed, gas phase, 298.15 K, bond dissociation enthalpies in kJ/mol, from a machine-learned potential, ±2 kJ/mol):

NCc1ccc(O)o1 + chloromethane, CCl -> methane, C + NCc1cc(Cl)c(O)o1: ΔH -9 kJ/mol
  broken: H-C in NCc1ccc(O)o1 508, C-Cl in chloromethane, CCl 350
  formed: H-C in methane, C 438, C-Cl in NCc1cc(Cl)c(O)o1 429

NC(=O)CCCBr + hydrogen peroxide, OO -> hydroxylamine, NO + O=C(O)CCCBr: ΔH -99 kJ/mol
  broken: N-C in NC(=O)CCCBr 417, O-O in hydrogen peroxide, OO 210
  formed: N-O in hydroxylamine, NO 266, C-O in O=C(O)CCCBr 460